## Bond dissociation enthalpies (computed, isolated molecules, 298.15 K, machine-learned potential, ±2 kJ/mol)

### Nc1ccc(C2CC2)[nH]1

bond: radicals formed; bond dissociation enthalpy (kJ/mol)
- C-C: Nc1cc[c][nH]1 + [CH]1CC1; 500
- C-H: Nc1[c]cc(C2CC2)[nH]1 + hydrogen atom, [H]; 499
- C-H: Nc1c[c]c(C2CC2)[nH]1 + hydrogen atom, [H]; 497
- C-H: Nc1ccc(C2[CH]C2)[nH]1 + hydrogen atom, [H]; 455
- C-N: amino radical, [NH2] + [c]1ccc(C2CC2)[nH]1; 452
- C-H: Nc1ccc([C]2CC2)[nH]1 + hydrogen atom, [H]; 397
- N-H: [NH]c1ccc(C2CC2)[nH]1 + hydrogen atom, [H]; 321
- N-H: NC1=CC=C(C2CC2)[N]1 + hydrogen atom, [H]; 310

### C#CCS(=O)(=O)NCC=C

- C-H: [C]#CCS(=O)(=O)NCC=C + hydrogen atom, [H]; 560
- C-C: [C]#C + [CH2]S(=O)(=O)NCC=C; 524
- C-H: [CH]=CCNS(=O)(=O)CC#C + hydrogen atom, [H]; 467
- C-H: C#CCS(=O)(=O)NC[C]=C + hydrogen atom, [H]; 456
- N-H: C#CCS(=O)(=O)[N]CC=C + hydrogen atom, [H]; 428
- C-C: C#CCS(=O)(=O)N[CH2] + vinyl radical, [CH]=C; 408
- C-H: C#C[CH]S(=O)(=O)NCC=C + hydrogen atom, [H]; 381
- C-H: C#CCS(=O)(=O)N[CH]C=C + hydrogen atom, [H]; 338
- N-S: C#CC[S](=O)=O + C=CC[NH]; 320
- C-N: C#CCS([NH])(=O)=O + allyl radical, [CH2]C=C; 316
- C-S: C#C[CH2] + C=CCN[S](=O)=O; 255

### O=Cc1csc(F)n1

- C-F: O=Cc1cs[c]n1 + fluorine atom, [F]; 515
- C-H: O=Cc1[c]sc(F)n1 + hydrogen atom, [H]; 504
- C-C: formyl radical, [CH]=O + Fc1n[c]cs1; 421
- C-H: O=[C]c1csc(F)n1 + hydrogen atom, [H]; 388

### CCc1ccc(C=O)nc1

- C-H: CCc1c[c]c(C=O)nc1 + hydrogen atom, [H]; 480
- C-H: CCc1[c]cc(C=O)nc1 + hydrogen atom, [H]; 469
- C-H: CCc1[c]nc(C=O)cc1 + hydrogen atom, [H]; 450
- C-C: ethyl radical, [CH2]C + O=Cc1cc[c]cn1; 434
- C-H: [CH2]Cc1ccc(C=O)nc1 + hydrogen atom, [H]; 426
- C-C: CCc1cc[c]nc1 + formyl radical, [CH]=O; 396
- C-H: CCc1ccc([C]=O)nc1 + hydrogen atom, [H]; 390
- C-H: C[CH]c1ccc(C=O)nc1 + hydrogen atom, [H]; 362
- C-C: methyl radical, [CH3] + [CH2]c1ccc(C=O)nc1; 322